Computed proton affinities of C=CC(OC=N)c1cccs1 (gas phase, 298.15 K, machine-learned potential, ±0.5 kcal/mol)

ion formed: atom, proton affinity (kcal/mol)
C=CC(OC=[NH2+])c1cccs1: N, 225.8